Bond dissociation enthalpies, computed (isolated molecules, 298.15 K, some bonds left out, from a machine-learned potential, ±0.03 eV)

CNc1cc(N)nn1C(C)(C)C:

bond: radicals formed, bond dissociation enthalpy (eV)
C-H: CNc1[c]c(N)nn1C(C)(C)C + [H], 5.198
C-N: CNc1c[c]nn1C(C)(C)C + [NH2], 4.667
C-N: C[NH] + CC(C)(C)n1[c]cc(N)n1, 4.378
C-H: [CH2]C(C)(C)n1nc(N)cc1NC + [H], 4.324
C-H: [CH2]Nc1cc(N)nn1C(C)(C)C + [H], 4.047
N-H: CNc1cc([NH])nn1C(C)(C)C + [H], 3.819
C-C: CNc1cc(N)nn1[C](C)C + [CH3], 3.628
N-H: C[N]c1cc(N)nn1C(C)(C)C + [H], 3.425
C-N: CNC1=CC(N)=N[N]1 + C[C](C)C, 2.853
C-N: [CH3] + CC(C)(C)n1nc(N)cc1[NH], 2.699

CNc1cc(O)[nH]c1Cl:

C-H: CNc1[c]c(O)[nH]c1Cl + [H], 5.055
C-O: CNc1c[c][nH]c1Cl + [OH], 4.994
C-N: C[NH] + Oc1c[c]c(Cl)[nH]1, 4.518
C-H: [CH2]Nc1cc(O)[nH]c1Cl + [H], 3.963
C-Cl: CNc1[c][nH]c(O)c1 + [Cl], 3.867
N-H: C[N]c1cc(O)[nH]c1Cl + [H], 3.513
N-H: CNC1=C(Cl)[N]C(O)=C1 + [H], 2.885
C-N: [CH3] + [NH]c1cc(O)[nH]c1Cl, 2.786
O-H: CNc1cc([O])[nH]c1Cl + [H], 2.696

CNc1cc(OC(C)[Si](C)(C)C)c(NNCCO)c(SC)c1:

C-H: CNc1[c]c(SC)c(NNCCO)c(OC(C)[Si](C)(C)C)c1 + [H], 4.925
C-H: CNc1[c]c(OC(C)[Si](C)(C)C)c(NNCCO)c(SC)c1 + [H], 4.847
O-H: CNc1cc(OC(C)[Si](C)(C)C)c(NNCC[O])c(SC)c1 + [H], 4.633
C-H: [CH2][Si](C)(C)C(C)Oc1cc(NC)cc(SC)c1NNCCO + [H], 4.387
C-N: C[NH] + CSc1c[c]cc(OC(C)[Si](C)(C)C)c1NNCCO, 4.324
C-H: [CH2]C(Oc1cc(NC)cc(SC)c1NNCCO)[Si](C)(C)C + [H], 4.276
C-O: [CH2]CNNc1c(OC(C)[Si](C)(C)C)cc(NC)cc1SC + [OH], 4.157
C-H: CNc1cc(OC(C)[Si](C)(C)C)c(NN[CH]CO)c(SC)c1 + [H], 4.083
C-H: [CH2]Sc1cc(NC)cc(OC(C)[Si](C)(C)C)c1NNCCO + [H], 4.076
C-H: CNc1cc(OC(C)[Si](C)(C)C)c(NNC[CH]O)c(SC)c1 + [H], 4.043
C-Si: CNc1cc(OC(C)[Si](C)C)c(NNCCO)c(SC)c1 + [CH3], 4.032
C-H: [CH2]Nc1cc(OC(C)[Si](C)(C)C)c(NNCCO)c(SC)c1 + [H], 3.982
C-H: CNc1cc(O[C](C)[Si](C)(C)C)c(NNCCO)c(SC)c1 + [H], 3.969
C-O: CNc1c[c]c(NNCCO)c(SC)c1 + CC([O])[Si](C)(C)C, 3.897
C-S: CNc1c[c]c(NNCCO)c(OC(C)[Si](C)(C)C)c1 + C[S], 3.775
N-H: C[N]c1cc(OC(C)[Si](C)(C)C)c(NNCCO)c(SC)c1 + [H], 3.666
C-Si: C[CH]Oc1cc(NC)cc(SC)c1NNCCO + C[Si](C)C, 3.604
C-C: [CH2]NNc1c(OC(C)[Si](C)(C)C)cc(NC)cc1SC + [CH2]O, 3.576
C-C: CNc1cc(O[CH][Si](C)(C)C)c(NNCCO)c(SC)c1 + [CH3], 3.551
N-H: CNc1cc(OC(C)[Si](C)(C)C)c(N[N]CCO)c(SC)c1 + [H], 3.502
C-N: CNc1cc(OC(C)[Si](C)(C)C)[c]c(SC)c1 + [NH]NCCO, 3.461
N-H: CNc1cc(OC(C)[Si](C)(C)C)c([N]NCCO)c(SC)c1 + [H], 3.167
C-N: [CH3] + CSc1cc([NH])cc(OC(C)[Si](C)(C)C)c1NNCCO, 2.940
C-N: CNc1cc(OC(C)[Si](C)(C)C)c(N[NH])c(SC)c1 + [CH2]CO, 2.940
C-S: CNc1cc([S])c(NNCCO)c(OC(C)[Si](C)(C)C)c1 + [CH3], 2.701
C-O: CNc1cc([O])c(NNCCO)c(SC)c1 + C[CH][Si](C)(C)C, 2.106
N-N: CNc1cc(OC(C)[Si](C)(C)C)c([NH])c(SC)c1 + [NH]CCO, 2.004

CNc1cc([N+](=O)[O-])c(OC(=O)c2cc(NC(C)=O)n[nH]2)nn1:

C-H: CNc1cc([N+](=O)[O-])c(OC(=O)c2[c]c(NC(C)=O)n[nH]2)nn1 + [H], 5.325
C-N: CNc1cc([N+](=O)[O-])c(OC(=O)c2c[c]n[nH]2)nn1 + CC([NH])=O, 5.082
C-C: CNc1cc([N+](=O)[O-])c(O[C]=O)nn1 + CC(=O)Nc1c[c][nH]n1, 5.033
C-H: CNc1[c]c([N+](=O)[O-])c(OC(=O)c2cc(NC(C)=O)n[nH]2)nn1 + [H], 4.926
C-N: C[NH] + CC(=O)Nc1cc(C(=O)Oc2nn[c]cc2[N+](=O)[O-])[nH]n1, 4.589
N-H: CNc1cc([N+](=O)[O-])c(OC(=O)C2=CC(NC(C)=O)=N[N]2)nn1 + [H], 4.400
N-H: CNc1cc([N+](=O)[O-])c(OC(=O)c2cc([N]C(C)=O)n[nH]2)nn1 + [H], 4.337
C-O: CNc1cc([N+](=O)[O-])[c]nn1 + CC(=O)Nc1cc(C([O])=O)[nH]n1, 4.312
C-H: [CH2]C(=O)Nc1cc(C(=O)Oc2nnc(NC)cc2[N+](=O)[O-])[nH]n1 + [H], 4.253
N-H: C[N]c1cc([N+](=O)[O-])c(OC(=O)c2cc(NC(C)=O)n[nH]2)nn1 + [H], 4.101
C-H: [CH2]Nc1cc([N+](=O)[O-])c(OC(=O)c2cc(NC(C)=O)n[nH]2)nn1 + [H], 4.014
C-C: CNc1cc([N+](=O)[O-])c(OC(=O)c2cc(N[C]=O)n[nH]2)nn1 + [CH3], 3.878
C-N: CNc1cc([N+](=O)[O-])c(OC(=O)c2cc([NH])n[nH]2)nn1 + C[C]=O, 3.701
C-N: [CH3] + CC(=O)Nc1cc(C(=O)Oc2nnc([NH])cc2[N+](=O)[O-])[nH]n1, 3.443
C-O: CNc1cc([N+](=O)[O-])c([O])nn1 + CC(=O)Nc1cc([C]=O)[nH]n1, 3.319

CNc1cc2cccc(C(C)=O)c2c2ncoc12:

C-H: CNc1cc2cccc(C(C)=O)c2c2n[c]oc12 + [H], 5.158
C-H: CNc1[c]c2cccc(C(C)=O)c2c2ncoc12 + [H], 4.953
C-H: CNc1cc2cc[c]c(C(C)=O)c2c2ncoc12 + [H], 4.933
C-H: CNc1cc2[c]ccc(C(C)=O)c2c2ncoc12 + [H], 4.906
C-H: CNc1cc2c[c]cc(C(C)=O)c2c2ncoc12 + [H], 4.889
C-N: C[NH] + CC(=O)c1cccc2c[c]c3ocnc3c12, 4.514
C-H: [CH2]C(=O)c1cccc2cc(NC)c3ocnc3c12 + [H], 4.145
C-C: CNc1cc2ccc[c]c2c2ncoc12 + C[C]=O, 4.104
C-H: [CH2]Nc1cc2cccc(C(C)=O)c2c2ncoc12 + [H], 3.987
N-H: C[N]c1cc2cccc(C(C)=O)c2c2ncoc12 + [H], 3.852
C-C: CNc1cc2cccc([C]=O)c2c2ncoc12 + [CH3], 3.599
C-N: [CH3] + CC(=O)c1cccc2cc([NH])c3ocnc3c12, 3.107

CNc1cc[nH]c1:

C-H: CNc1[c]c[nH]c1 + [H], 5.192
C-H: CNc1c[c][nH]c1 + [H], 5.175
C-H: CNc1[c][nH]cc1 + [H], 4.850
C-N: C[NH] + [c]1cc[nH]c1, 4.457
C-H: [CH2]Nc1cc[nH]c1 + [H], 3.975
N-H: CNC1=C[N]C=C1 + [H], 3.614
N-H: C[N]c1cc[nH]c1 + [H], 3.612
C-N: [CH3] + [NH]c1cc[nH]c1, 2.917

CNc1ccc(C(=O)NC2CNC2)c(N(C)c2cncnn2)c1:

C-H: CNc1[c]c(N(C)c2cncnn2)c(C(=O)NC2CNC2)cc1 + [H], 4.932
C-H: CNc1[c]cc(C(=O)NC2CNC2)c(N(C)c2cncnn2)c1 + [H], 4.926
C-H: CNc1c[c]c(C(=O)NC2CNC2)c(N(C)c2cncnn2)c1 + [H], 4.909
C-H: CNc1ccc(C(=O)NC2CNC2)c(N(C)c2cn[c]nn2)c1 + [H], 4.831
N-H: CNc1ccc(C(=O)[N]C2CNC2)c(N(C)c2cncnn2)c1 + [H], 4.560
C-C: CNc1cc[c]c(N(C)c2cncnn2)c1 + O=[C]NC1CNC1, 4.557
C-H: CNc1ccc(C(=O)NC2CNC2)c(N(C)c2[c]ncnn2)c1 + [H], 4.509
C-N: C[NH] + CN(c1cncnn1)c1c[c]ccc1C(=O)NC1CNC1, 4.478
C-N: CNc1ccc(C([NH])=O)c(N(C)c2cncnn2)c1 + [CH]1CNC1, 4.303
C-N: CNc1ccc([C]=O)c(N(C)c2cncnn2)c1 + [NH]C1CNC1, 4.194
C-H: CNc1ccc(C(=O)N[C]2CNC2)c(N(C)c2cncnn2)c1 + [H], 4.155
N-H: CNc1ccc(C(=O)NC2C[N]C2)c(N(C)c2cncnn2)c1 + [H], 4.084
C-H: CNc1ccc(C(=O)NC2[CH]NC2)c(N(C)c2cncnn2)c1 + [H], 4.047
C-H: [CH2]N(c1cncnn1)c1cc(NC)ccc1C(=O)NC1CNC1 + [H], 4.042
C-H: [CH2]Nc1ccc(C(=O)NC2CNC2)c(N(C)c2cncnn2)c1 + [H], 3.986
C-N: CNc1c[c]c(C(=O)NC2CNC2)cc1 + C[N]c1cncnn1, 3.932
N-H: C[N]c1ccc(C(=O)NC2CNC2)c(N(C)c2cncnn2)c1 + [H], 3.926
C-N: C[N]c1cc(NC)ccc1C(=O)NC1CNC1 + [c]1cncnn1, 3.815
C-N: [CH3] + CN(c1cncnn1)c1cc([NH])ccc1C(=O)NC1CNC1, 3.243
C-N: CNc1ccc(C(=O)NC2CNC2)c([N]c2cncnn2)c1 + [CH3], 3.074

CNc1ccc(C(=O)c2ccnnn2)c(C(F)(F)F)c1:

C-F: CNc1ccc(C(=O)c2ccnnn2)c([C](F)F)c1 + [F], 5.090
C-H: CNc1[c]c(C(F)(F)F)c(C(=O)c2ccnnn2)cc1 + [H], 4.945
C-H: CNc1[c]cc(C(=O)c2ccnnn2)c(C(F)(F)F)c1 + [H], 4.927
C-H: CNc1ccc(C(=O)c2[c]cnnn2)c(C(F)(F)F)c1 + [H], 4.920
C-H: CNc1c[c]c(C(=O)c2ccnnn2)c(C(F)(F)F)c1 + [H], 4.843
C-H: CNc1ccc(C(=O)c2c[c]nnn2)c(C(F)(F)F)c1 + [H], 4.679
C-N: C[NH] + O=C(c1ccnnn1)c1cc[c]cc1C(F)(F)F, 4.488
C-C: CNc1c[c]c(C(=O)c2ccnnn2)cc1 + F[C](F)F, 4.486
C-C: CNc1cc[c]c(C(F)(F)F)c1 + O=[C]c1ccnnn1, 4.366
C-H: [CH2]Nc1ccc(C(=O)c2ccnnn2)c(C(F)(F)F)c1 + [H], 3.998
N-H: C[N]c1ccc(C(=O)c2ccnnn2)c(C(F)(F)F)c1 + [H], 3.949
C-C: CNc1ccc([C]=O)c(C(F)(F)F)c1 + [c]1ccnnn1, 3.841
C-N: [CH3] + [NH]c1ccc(C(=O)c2ccnnn2)c(C(F)(F)F)c1, 3.270